**Vibrations of O=C1NC(=O)[C@@H](CF)[C@H]1Oc1ccccc1, C11H10FNO3, computed (isolated molecules, harmonic)**

Harmonic vibrations (cm^-1): 20, 46, 55, 82, 122, 138, 172, 205, 234, 271, 316, 393, 419, 429, 472, 513, 556, 598, 619, 626, 646, 661, 703, 734, 755, 768, 839, 847, 870, 913, 926, 982, 991, 1000, 1012, 1023, 1049, 1071, 1104, 1131, 1162, 1172, 1197, 1206, 1248, 1264, 1269, 1308, 1324, 1350, 1360, 1363, 1377, 1388, 1434, 1492, 1518, 1533, 1641, 1650, 1806, 1849, 3056, 3092, 3104, 3154, 3187, 3194, 3206, 3213, 3220, 3619
Zero-point energy: 522 kJ/mol
Entropy at 298.15 K (vibrations below 60 cm^-1 counted as 60): 488.3 J/(mol K)
Rotational constants (GHz): 0.939, 0.353, 0.283